Conformers (calculated, isolated molecules, atoms numbered as in the SMILES, hydrogens last, ±0.4 kJ/mol)

O=[N+]([O-])c1ccc(/C=C\C=N/CF)cc1

conformer: shape | ΔE (kJ/mol)
1: O1-N2-C4-C5 2°; C6-C7-C8-C9 -41°; C8-C9-C10-N11 169°; C10-N11-C12-F13 -2° | 0.00
2: O1-N2-C4-C5 180°; C6-C7-C8-C9 143°; C8-C9-C10-N11 166°; C10-N11-C12-F13 -178° | 4.39
3: O1-N2-C4-C5 179°; C6-C7-C8-C9 93°; C8-C9-C10-N11 180°; C10-N11-C12-F13 179° | 11.83
4: O1-N2-C4-C5 -178°; C6-C7-C8-C9 39°; C8-C9-C10-N11 53°; C10-N11-C12-F13 151° | 12.45

O=[N+]([O-])c1ccc(/C=C\C=N\CF)cc1

1: O1-N2-C4-C5 179°; C6-C7-C8-C9 42°; C8-C9-C10-N11 -176°; C10-N11-C12-F13 -2° | 0.00
2: O1-N2-C4-C5 2°; C6-C7-C8-C9 -43°; C8-C9-C10-N11 175°; C10-N11-C12-F13 134° | 14.20
3: O1-N2-C4-C5 -180°; C6-C7-C8-C9 47°; C8-C9-C10-N11 30°; C10-N11-C12-F13 0° | 17.03
4: O1-N2-C4-C5 0°; C6-C7-C8-C9 91°; C8-C9-C10-N11 -180°; C10-N11-C12-F13 -180° | 22.80